Calculated effects of one substituent (gas phase, 298.15 K, ±0.02 eV)

Bond dissociation enthalpy:

substituent: molecule; product; bond dissociation enthalpy (eV)
methylthio: CSC(C)(C)CN(C)C; CSC(C)(C)[CH]N(C)C + [H]; 3.920
methoxy: COC(C)(C)CN(C)C; COC(C)(C)[CH]N(C)C + [H]; 3.922
dimethylamino: CN(C)CC(C)(C)N(C)C; CN(C)[CH]C(C)(C)N(C)C + [H]; 3.942
formyl: CN(C)CC(C)(C)C=O; CN(C)[CH]C(C)(C)C=O + [H]; 3.952
acetyl: CC(=O)C(C)(C)CN(C)C; CC(=O)C(C)(C)[CH]N(C)C + [H]; 3.954
chloro: CN(C)CC(C)(C)Cl; CN(C)[CH]C(C)(C)Cl + [H]; 3.960
phenyl: CN(C)CC(C)(C)c1ccccc1; CN(C)[CH]C(C)(C)c1ccccc1 + [H]; 3.971
acetoxy: CC(=O)OC(C)(C)CN(C)C; CC(=O)OC(C)(C)[CH]N(C)C + [H]; 3.982
nitro: CN(C)CC(C)(C)[N+](=O)[O-]; CN(C)[CH]C(C)(C)[N+](=O)[O-] + [H]; 3.986
fluoro: CN(C)CC(C)(C)F; CN(C)[CH]C(C)(C)F + [H]; 3.990
methylsulfonyl: CN(C)CC(C)(C)S(C)(=O)=O; CN(C)[CH]C(C)(C)S(C)(=O)=O + [H]; 3.996
cyano: CN(C)CC(C)(C)C#N; CN(C)[CH]C(C)(C)C#N + [H]; 4.006
vinyl: C=CC(C)(C)CN(C)C; C=CC(C)(C)[CH]N(C)C + [H]; 4.007
H: CC(C)CN(C)C; CC(C)[CH]N(C)C + [H]; 4.011
carbamoyl: CN(C)CC(C)(C)C(N)=O; CN(C)[CH]C(C)(C)C(N)=O + [H]; 4.021
ethynyl: C#CC(C)(C)CN(C)C; C#CC(C)(C)[CH]N(C)C + [H]; 4.024
benzyl: CN(C)CC(C)(C)Cc1ccccc1; CN(C)[CH]C(C)(C)Cc1ccccc1 + [H]; 4.028
amino: CN(C)CC(C)(C)N; CN(C)[CH]C(C)(C)N + [H]; 4.030
methoxycarbonyl: COC(=O)C(C)(C)CN(C)C; COC(=O)C(C)(C)[CH]N(C)C + [H]; 4.031
mercapto: CN(C)CC(C)(C)S; CN(C)[CH]C(C)(C)S + [H]; 4.042
acetamido: CC(=O)NC(C)(C)CN(C)C; CC(=O)NC(C)(C)[CH]N(C)C + [H]; 4.055
tert-butyl: CN(C)CC(C)(C)C(C)(C)C; CN(C)[CH]C(C)(C)C(C)(C)C + [H]; 4.067
methyl: CN(C)CC(C)(C)C; CN(C)[CH]C(C)(C)C + [H]; 4.077
carboxy: CN(C)CC(C)(C)C(=O)O; CN(C)[CH]C(C)(C)C(=O)O + [H]; 4.083
isopropyl: CC(C)C(C)(C)CN(C)C; CC(C)C(C)(C)[CH]N(C)C + [H]; 4.086
trifluoromethyl: CN(C)CC(C)(C)C(F)(F)F; CN(C)[CH]C(C)(C)C(F)(F)F + [H]; 4.090
cyclopropyl: CN(C)CC(C)(C)C1CC1; CN(C)[CH]C(C)(C)C1CC1 + [H]; 4.101
hydroxymethyl: CN(C)CC(C)(C)CO; CN(C)[CH]C(C)(C)CO + [H]; 4.113
aminomethyl: CN(C)CC(C)(C)CN; CN(C)[CH]C(C)(C)CN + [H]; 4.115
hydroxy: CN(C)CC(C)(C)O; CN(C)[CH]C(C)(C)O + [H]; 4.115
ethyl: CCC(C)(C)CN(C)C; CCC(C)(C)[CH]N(C)C + [H]; 4.118
bromo: CN(C)CC(C)(C)Br; CN(C)[CH]C(C)(C)Br + [H]; 4.193

Proton affinity:

substituent: molecule; product; proton affinity (eV)
nitro: CC(C)N1CCN([N+](=O)[O-])CC1; CC(C)[NH+]1CCN([N+](=O)[O-])CC1; 9.653
cyano: CC(C)N1CCN(C#N)CC1; CC(C)[NH+]1CCN(C#N)CC1; 9.667
trifluoromethyl: CC(C)N1CCN(C(F)(F)F)CC1; CC(C)[NH+]1CCN(C(F)(F)F)CC1; 9.838
formyl: CC(C)N1CCN(C=O)CC1; CC(C)[NH+]1CCN(C=O)CC1; 9.842
fluoro: CC(C)N1CCN(F)CC1; CC(C)[NH+]1CCN(F)CC1; 9.852
chloro: CC(C)N1CCN(Cl)CC1; CC(C)[NH+]1CCN(Cl)CC1; 9.897
carboxy: CC(C)N1CCN(C(=O)O)CC1; CC(C)[NH+]1CCN(C(=O)O)CC1; 9.915
bromo: CC(C)N1CCN(Br)CC1; CC(C)[NH+]1CCN(Br)CC1; 9.918
acetyl: CC(=O)N1CCN(C(C)C)CC1; CC(=O)N1CC[NH+](C(C)C)CC1; 9.936
ethynyl: C#CN1CCN(C(C)C)CC1; C#CN1CC[NH+](C(C)C)CC1; 10.000
methylsulfonyl: CC(C)N1CCN(S(C)(=O)=O)CC1; CC(C)[NH+]1CCN(S(C)(=O)=O)CC1; 10.005
methoxycarbonyl: COC(=O)N1CCN(C(C)C)CC1; COC(=O)N1CC[NH+](C(C)C)CC1; 10.005
mercapto: CC(C)N1CCN(S)CC1; CC(C)[NH+]1CCN(S)CC1; 10.006
acetoxy: CC(=O)ON1CCN(C(C)C)CC1; CC(=O)ON1CC[NH+](C(C)C)CC1; 10.020
carbamoyl: CC(C)N1CCN(C(N)=O)CC1; CC(C)[NH+]1CCN(C(N)=O)CC1; 10.058
vinyl: C=CN1CCN(C(C)C)CC1; C=CN1CC[NH+](C(C)C)CC1; 10.073
methylthio: CSN1CCN(C(C)C)CC1; CSN1CC[NH+](C(C)C)CC1; 10.084
methoxy: CON1CCN(C(C)C)CC1; CON1CC[NH+](C(C)C)CC1; 10.091
hydroxy: CC(C)N1CCN(O)CC1; CC(C)[NH+]1CCN(O)CC1; 10.095
amino: CC(C)N1CCN(N)CC1; CC(C)[NH+]1CCN(N)CC1; 10.117
methyl: CC(C)N1CCN(C)CC1; CC(C)[NH+]1CCN(C)CC1; 10.194
H: CC(C)N1CCNCC1; CC(C)[NH+]1CCNCC1; 10.198
cyclopropyl: CC(C)N1CCN(C2CC2)CC1; CC(C)[NH+]1CCN(C2CC2)CC1; 10.224
ethyl: CCN1CCN(C(C)C)CC1; CCN1CC[NH+](C(C)C)CC1; 10.226
phenyl: CC(C)N1CCN(c2ccccc2)CC1; CC(C)[NH+]1CCN(c2ccccc2)CC1; 10.265
aminomethyl: CC(C)N1CCN(CN)CC1; CC(C)[NH+]1CCN(CN)CC1; 10.270
isopropyl: CC(C)N1CCN(C(C)C)CC1; CC(C)N1CC[NH+](C(C)C)CC1; 10.272
benzyl: CC(C)N1CCN(Cc2ccccc2)CC1; CC(C)[NH+]1CCN(Cc2ccccc2)CC1; 10.301
tert-butyl: CC(C)N1CCN(C(C)(C)C)CC1; CC(C)[NH+]1CCN(C(C)(C)C)CC1; 10.302
dimethylamino: CC(C)N1CCN(N(C)C)CC1; CC(C)[NH+]1CCN(N(C)C)CC1; 10.469

substituent: molecule; product; proton affinity (eV)
cyano: N#CCC(=O)Nc1cccc(S)c1; N#CCC(=[OH+])Nc1cccc(S)c1; 8.615
nitro: O=C(C[N+](=O)[O-])Nc1cccc(S)c1; O=[N+]([O-])CC(=[OH+])Nc1cccc(S)c1; 8.740
fluoro: O=C(CF)Nc1cccc(S)c1; [OH+]=C(CF)Nc1cccc(S)c1; 8.806
trifluoromethyl: O=C(CC(F)(F)F)Nc1cccc(S)c1; [OH+]=C(CC(F)(F)F)Nc1cccc(S)c1; 8.834
chloro: O=C(CCl)Nc1cccc(S)c1; [OH+]=C(CCl)Nc1cccc(S)c1; 8.865
bromo: O=C(CBr)Nc1cccc(S)c1; [OH+]=C(CBr)Nc1cccc(S)c1; 8.912
methylsulfonyl: CS(=O)(=O)CC(=O)Nc1cccc(S)c1; CS(=O)(=O)CC(=[OH+])Nc1cccc(S)c1; 9.006
mercapto: O=C(CS)Nc1cccc(S)c1; [OH+]=C(CS)Nc1cccc(S)c1; 9.115
hydroxy: O=C(CO)Nc1cccc(S)c1; OCC(=[OH+])Nc1cccc(S)c1; 9.126
H: CC(=O)Nc1cccc(S)c1; CC(=[OH+])Nc1cccc(S)c1; 9.139
ethynyl: C#CCC(=O)Nc1cccc(S)c1; C#CCC(=[OH+])Nc1cccc(S)c1; 9.144
formyl: O=CCC(=O)Nc1cccc(S)c1; O=CCC(=[OH+])Nc1cccc(S)c1; 9.169
methoxy: COCC(=O)Nc1cccc(S)c1; COCC(=[OH+])Nc1cccc(S)c1; 9.199
carboxy: O=C(O)CC(=O)Nc1cccc(S)c1; O=C(O)CC(=[OH+])Nc1cccc(S)c1; 9.236
ethyl: CCCC(=O)Nc1cccc(S)c1; CCCC(=[OH+])Nc1cccc(S)c1; 9.253
vinyl: C=CCC(=O)Nc1cccc(S)c1; C=CCC(=[OH+])Nc1cccc(S)c1; 9.262
methylthio: CSCC(=O)Nc1cccc(S)c1; CSCC(=[OH+])Nc1cccc(S)c1; 9.280
isopropyl: CC(C)CC(=O)Nc1cccc(S)c1; CC(C)CC(=[OH+])Nc1cccc(S)c1; 9.283
acetoxy: CC(=O)OCC(=O)Nc1cccc(S)c1; CC(=O)OCC(=[OH+])Nc1cccc(S)c1; 9.290
methyl: CCC(=O)Nc1cccc(S)c1; CCC(=[OH+])Nc1cccc(S)c1; 9.302
tert-butyl: CC(C)(C)CC(=O)Nc1cccc(S)c1; CC(C)(C)CC(=[OH+])Nc1cccc(S)c1; 9.338
phenyl: O=C(Cc1ccccc1)Nc1cccc(S)c1; [OH+]=C(Cc1ccccc1)Nc1cccc(S)c1; 9.340
acetyl: CC(=O)CC(=O)Nc1cccc(S)c1; CC(=O)CC(=[OH+])Nc1cccc(S)c1; 9.351
methoxycarbonyl: COC(=O)CC(=O)Nc1cccc(S)c1; COC(=O)CC(=[OH+])Nc1cccc(S)c1; 9.373
cyclopropyl: O=C(CC1CC1)Nc1cccc(S)c1; [OH+]=C(CC1CC1)Nc1cccc(S)c1; 9.407
amino: NCC(=O)Nc1cccc(S)c1; NCC(=[OH+])Nc1cccc(S)c1; 9.430
hydroxymethyl: O=C(CCO)Nc1cccc(S)c1; OCCC(=[OH+])Nc1cccc(S)c1; 9.463
carbamoyl: NC(=O)CC(=O)Nc1cccc(S)c1; NC(=O)CC(=[OH+])Nc1cccc(S)c1; 9.464
benzyl: O=C(CCc1ccccc1)Nc1cccc(S)c1; [OH+]=C(CCc1ccccc1)Nc1cccc(S)c1; 9.489
acetamido: CC(=O)NCC(=O)Nc1cccc(S)c1; CC(=O)NCC(=[OH+])Nc1cccc(S)c1; 9.511
aminomethyl: NCCC(=O)Nc1cccc(S)c1; NCCC(=[OH+])Nc1cccc(S)c1; 9.809